## Enthalpies of isomers, calculated (gas phase, 298.15 K, from a machine-learned potential, ±0.2 kcal/mol)

### C5H11NS

isomer: relative enthalpy (kcal/mol)
- CS/C=C/CCN: 0.7
- CS/C=C\CCN: 0.0

### C9H11BO3S

- C[S@](=O)/C=C\c1cccc(B(O)O)c1: 3.4
- C[S@](=O)/C=C/c1cccc(B(O)O)c1: 0.0